## Conformers (computed, gas phase, atoms numbered as in the SMILES, hydrogens last, ±0.4 kJ/mol)

### CC(=O)CNCC(C)C

| conformer | shape | ΔE (kJ/mol) |
| --- | --- | --- |
| 1 | C1-C2-C4-N5 169°; C2-C4-N5-C6 -74°; C4-N5-C6-C7 179°; N5-C6-C7-C8 -62° | 0.00 |
| 2 | C1-C2-C4-N5 -163°; C2-C4-N5-C6 -158°; C4-N5-C6-C7 -178°; N5-C6-C7-C8 175° | 0.77 |
| 3 | C1-C2-C4-N5 -169°; C2-C4-N5-C6 74°; C4-N5-C6-C7 -180°; N5-C6-C7-C8 -64° | 1.99 |
| 4 | C1-C2-C4-N5 170°; C2-C4-N5-C6 -76°; C4-N5-C6-C7 -84°; N5-C6-C7-C8 -63° | 2.00 |
| 5 | C1-C2-C4-N5 -169°; C2-C4-N5-C6 97°; C4-N5-C6-C7 -64°; N5-C6-C7-C8 170° | 3.75 |

### CC(=O)CC[C@H](O)[C@H](O)C1CC1

| conformer | shape | ΔE (kJ/mol) |
| --- | --- | --- |
| 1 | C1-C2-C4-C5 180°; C2-C4-C5-C6 -75°; C4-C5-C6-O7 68°; C5-C6-O7-H21 1°; C5-C6-C8-O9 76°; hydrogen bond O7-H···O3 1.87 Å; hydrogen bond O9-H···O7 2.14 Å | 0.00 |
| 2 | C1-C2-C4-C5 164°; C2-C4-C5-C6 76°; C4-C5-C6-O7 -81°; C5-C6-O7-H21 31°; C5-C6-C8-O9 63°; hydrogen bond O7-H···O3 1.81 Å; hydrogen bond O9-H···O7 2.22 Å | 0.85 |
| 3 | C1-C2-C4-C5 178°; C2-C4-C5-C6 84°; C4-C5-C6-O7 -54°; C5-C6-O7-H21 -28°; C5-C6-C8-O9 -180°; hydrogen bond O7-H···O3 1.97 Å; hydrogen bond O9-H···O7 2.18 Å | 1.92 |
| 4 | C1-C2-C4-C5 -177°; C2-C4-C5-C6 89°; C4-C5-C6-O7 55°; C5-C6-O7-H21 72°; C5-C6-C8-O9 -57°; hydrogen bond O9-H···O3 1.90 Å | 4.03 |

### CC(=O)CC[C@H](O)[C@@H](O)C1CC1

| conformer | shape | ΔE (kJ/mol) |
| --- | --- | --- |
| 1 | C1-C2-C4-C5 170°; C2-C4-C5-C6 -71°; C4-C5-C6-O7 -59°; C5-C6-O7-H21 -78°; C5-C6-C8-O9 67°; hydrogen bond O7-H···O9 2.20 Å | 0.00 |
| 2 | C1-C2-C4-C5 -162°; C2-C4-C5-C6 -71°; C4-C5-C6-O7 77°; C5-C6-O7-H21 -33°; C5-C6-C8-O9 177°; hydrogen bond O7-H···O3 1.80 Å; hydrogen bond O9-H···O7 2.08 Å | 3.70 |
| 3 | C1-C2-C4-C5 -170°; C2-C4-C5-C6 -176°; C4-C5-C6-O7 -56°; C5-C6-O7-H21 -78°; C5-C6-C8-O9 69°; hydrogen bond O7-H···O9 2.18 Å | 4.77 |
| 4 | C1-C2-C4-C5 -170°; C2-C4-C5-C6 82°; C4-C5-C6-O7 -49°; C5-C6-O7-H21 -44°; C5-C6-C8-O9 -63°; hydrogen bond O7-H···O3 2.18 Å | 5.60 |
| 5 | C1-C2-C4-C5 -148°; C2-C4-C5-C6 78°; C4-C5-C6-O7 -41°; C5-C6-O7-H21 -82°; C5-C6-C8-O9 74°; hydrogen bond O7-H···O9 2.20 Å | 7.34 |